Conformers (computed, isolated molecules, atoms numbered as in the SMILES, hydrogens last, from a machine-learned potential, ±0.1 kcal/mol):

**N[C@@H](Br)CCCCO**

conformer	shape	relative energy (kcal/mol)
1	H9-N1-C2-Br3 59°; N1-C2-C4-C5 64°; C2-C4-C5-C6 177°; C4-C5-C6-C7 179°; C5-C6-C7-O8 -63°	0.00
2	H9-N1-C2-Br3 57°; N1-C2-C4-C5 172°; C2-C4-C5-C6 -177°; C4-C5-C6-C7 177°; C5-C6-C7-O8 -62°	0.11
3	H9-N1-C2-Br3 59°; N1-C2-C4-C5 58°; C2-C4-C5-C6 55°; C4-C5-C6-C7 60°; C5-C6-C7-O8 -76°	0.13
4	H9-N1-C2-Br3 59°; N1-C2-C4-C5 -55°; C2-C4-C5-C6 -178°; C4-C5-C6-C7 -179°; C5-C6-C7-O8 179°	0.27
5	H9-N1-C2-Br3 60°; N1-C2-C4-C5 63°; C2-C4-C5-C6 177°; C4-C5-C6-C7 176°; C5-C6-C7-O8 64°	0.28

**N[C@@H](Br)CCc1ccc(Cl)cc1**

conformer	shape	relative energy (kcal/mol)
1	H13-N1-C2-Br3 -65°; N1-C2-C4-C5 175°; C2-C4-C5-C6 -56°; C4-C5-C6-C7 -72°	0.00
2	H13-N1-C2-Br3 58°; N1-C2-C4-C5 -71°; C2-C4-C5-C6 60°; C4-C5-C6-C7 70°	1.00
3	H13-N1-C2-Br3 -66°; N1-C2-C4-C5 172°; C2-C4-C5-C6 -178°; C4-C5-C6-C7 87°	1.10
4	H13-N1-C2-Br3 -62°; N1-C2-C4-C5 -44°; C2-C4-C5-C6 -66°; C4-C5-C6-C7 113°	3.64
5	H13-N1-C2-Br3 54°; N1-C2-C4-C5 157°; C2-C4-C5-C6 72°; C4-C5-C6-C7 -113°	4.05

**NC[C@@H](Br)CCC1CC1**

conformer	shape	relative energy (kcal/mol)
1	H10-N1-C2-C3 59°; N1-C2-C3-Br4 60°; C2-C3-C5-C6 173°; C3-C5-C6-C7 -179°; C5-C6-C7-C8 -153°	0.00
2	H10-N1-C2-C3 58°; N1-C2-C3-Br4 60°; C2-C3-C5-C6 179°; C3-C5-C6-C7 -58°; C5-C6-C7-C8 -78°	0.05
3	H10-N1-C2-C3 -66°; N1-C2-C3-Br4 65°; C2-C3-C5-C6 180°; C3-C5-C6-C7 -56°; C5-C6-C7-C8 -78°	0.10
4	H10-N1-C2-C3 176°; N1-C2-C3-Br4 65°; C2-C3-C5-C6 173°; C3-C5-C6-C7 -178°; C5-C6-C7-C8 152°	0.24
5	H10-N1-C2-C3 -60°; N1-C2-C3-Br4 63°; C2-C3-C5-C6 -56°; C3-C5-C6-C7 -174°; C5-C6-C7-C8 153°	0.75

**NC[C@@H](Br)CCC1CCC1**

conformer	shape	relative energy (kcal/mol)
1	H11-N1-C2-C3 58°; N1-C2-C3-Br4 -67°; C2-C3-C5-C6 60°; C3-C5-C6-C7 174°; C5-C6-C7-C8 -68°	0.00
2	H11-N1-C2-C3 -58°; N1-C2-C3-Br4 59°; C2-C3-C5-C6 65°; C3-C5-C6-C7 173°; C5-C6-C7-C8 -174°	0.09
3	H11-N1-C2-C3 -60°; N1-C2-C3-Br4 64°; C2-C3-C5-C6 -55°; C3-C5-C6-C7 -176°; C5-C6-C7-C8 -171°	0.12
4	H11-N1-C2-C3 176°; N1-C2-C3-Br4 64°; C2-C3-C5-C6 63°; C3-C5-C6-C7 59°; C5-C6-C7-C8 167°	0.16
5	H11-N1-C2-C3 61°; N1-C2-C3-Br4 172°; C2-C3-C5-C6 174°; C3-C5-C6-C7 -179°; C5-C6-C7-C8 -70°	0.40

**NC[C@@H](Br)CC[C@@H]1CO1**

conformer	shape	relative energy (kcal/mol)
1	H10-N1-C2-C3 -60°; N1-C2-C3-Br4 61°; C2-C3-C5-C6 172°; C3-C5-C6-C7 -68°; C5-C6-C7-C8 145°	0.00
2	H10-N1-C2-C3 175°; N1-C2-C3-Br4 65°; C2-C3-C5-C6 175°; C3-C5-C6-C7 -177°; C5-C6-C7-C8 142°	0.04
3	H10-N1-C2-C3 165°; N1-C2-C3-Br4 171°; C2-C3-C5-C6 169°; C3-C5-C6-C7 -68°; C5-C6-C7-C8 148°	0.79
4	H10-N1-C2-C3 58°; N1-C2-C3-Br4 60°; C2-C3-C5-C6 173°; C3-C5-C6-C7 -178°; C5-C6-C7-C8 -95°	0.81
5	H10-N1-C2-C3 -175°; N1-C2-C3-Br4 -70°; C2-C3-C5-C6 61°; C3-C5-C6-C7 176°; C5-C6-C7-C8 -93°	1.09